Computed bond strengths (isolated molecules, 298.15 K, ±0.5 kcal/mol)

CC(=O)CC#N:

bond	radicals formed	bond dissociation enthalpy (kcal/mol)
C-C	[CH2]C(C)=O + [C]#N	112.8
C-H	[CH2]C(=O)CC#N + hydrogen atom ([H])	95.8
C-H	CC(=O)[CH]C#N + hydrogen atom ([H])	89.2
C-C	methyl radical ([CH3]) + N#CC[C]=O	87.2
C-C	acetyl radical (C[C]=O) + [CH2]C#N	74.6

NC(=O)CC(=O)C=CO:

bond	radicals formed	bond dissociation enthalpy (kcal/mol)
C-O	[CH]=CC(=O)CC(N)=O + hydroxyl radical ([OH])	119.4
C-H	NC(=O)CC(=O)[C]=CO + hydrogen atom ([H])	116.9
N-H	[NH]C(=O)CC(=O)C=CO + hydrogen atom ([H])	115.2
C-H	NC(=O)CC(=O)C=[C]O + hydrogen atom ([H])	109.4
C-C	NC(=O)C[C]=O + [CH]=CO	108.8
C-N	amino radical ([NH2]) + O=[C]CC(=O)C=CO	101.4
O-H	NC(=O)CC(=O)C=C[O] + hydrogen atom ([H])	95.2
C-H	NC(=O)[CH]C(=O)C=CO + hydrogen atom ([H])	94.4
C-C	[CH2]C(N)=O + O=[C]C=CO	85.4
C-C	N[C]=O + [CH2]C(=O)C=CO	81.8

N#CC1CC(Cl)CCC1S:

bond	radicals formed	bond dissociation enthalpy (kcal/mol)
C-C	[C]#N + SC1[CH]CC(Cl)CC1	119.4
C-H	N#CC1[CH]C(Cl)CCC1S + hydrogen atom ([H])	99.8
C-H	N#CC1CC(Cl)C[CH]C1S + hydrogen atom ([H])	99.5
C-H	N#CC1CC(Cl)[CH]CC1S + hydrogen atom ([H])	98.6
C-H	N#CC1C[C](Cl)CCC1S + hydrogen atom ([H])	97.1
C-H	N#CC1CC(Cl)CC[C]1S + hydrogen atom ([H])	93.7
C-H	N#C[C]1CC(Cl)CCC1S + hydrogen atom ([H])	90.9
S-H	N#CC1CC(Cl)CCC1[S] + hydrogen atom ([H])	88.8
C-Cl	N#CC1C[CH]CCC1S + chlorine atom ([Cl])	85.2
C-S	N#CC1[CH]CCC(Cl)C1 + sulfanyl radical ([SH])	75.6

O=C(CO)C1CC1:

bond	radicals formed	bond dissociation enthalpy (kcal/mol)
C-H	O=C(CO)C1[CH]C1 + hydrogen atom ([H])	109.7
O-H	[O]CC(=O)C1CC1 + hydrogen atom ([H])	108.4
C-H	O=C(CO)[C]1CC1 + hydrogen atom ([H])	106.1
C-C	O=[C]CO + [CH]1CC1	99.0
C-O	[CH2]C(=O)C1CC1 + hydroxyl radical ([OH])	90.6
C-C	O=[C]C1CC1 + [CH2]O	83.7
C-H	O=C([CH]O)C1CC1 + hydrogen atom ([H])	81.2

COC1CC(C(C)C)CCC1=O:

bond	radicals formed	bond dissociation enthalpy (kcal/mol)
C-H	[CH2]C(C)C1CCC(=O)C(OC)C1 + hydrogen atom ([H])	101.3
C-H	COC1[CH]C(C(C)C)CCC1=O + hydrogen atom ([H])	99.0
C-H	COC1CC(C(C)C)[CH]CC1=O + hydrogen atom ([H])	98.2
C-H	COC1C[C](C(C)C)CCC1=O + hydrogen atom ([H])	97.3
C-H	COC1CC([C](C)C)CCC1=O + hydrogen atom ([H])	96.4
C-H	[CH2]OC1CC(C(C)C)CCC1=O + hydrogen atom ([H])	96.4
C-H	COC1CC(C(C)C)C[CH]C1=O + hydrogen atom ([H])	92.5
C-C	C[CH]C1CCC(=O)C(OC)C1 + methyl radical ([CH3])	87.1
C-C	COC1C[CH]CCC1=O + isopropyl radical (C[CH]C)	85.9
C-H	CO[C]1CC(C(C)C)CCC1=O + hydrogen atom ([H])	82.5
C-O	methyl radical ([CH3]) + CC(C)C1CCC(=O)C([O])C1	82.2
C-O	methoxy radical (C[O]) + CC(C)C1C[CH]C(=O)CC1	77.1

CCCC(COC(C)=O)N(C)C:

bond	radicals formed	bond dissociation enthalpy (kcal/mol)
C-H	[CH2]CCC(COC(C)=O)N(C)C + hydrogen atom ([H])	101.1
C-H	C[CH]CC(COC(C)=O)N(C)C + hydrogen atom ([H])	98.9
C-H	CC[CH]C(COC(C)=O)N(C)C + hydrogen atom ([H])	98.6
C-H	[CH2]C(=O)OCC(CCC)N(C)C + hydrogen atom ([H])	98.4
C-H	CCCC([CH]OC(C)=O)N(C)C + hydrogen atom ([H])	97.5
C-O	CCCC(C[O])N(C)C + acetyl radical (C[C]=O)	95.8
C-C	CCCC(CO[C]=O)N(C)C + methyl radical ([CH3])	94.0
C-H	[CH2]N(C)C(CCC)COC(C)=O + hydrogen atom ([H])	91.0
C-H	CCC[C](COC(C)=O)N(C)C + hydrogen atom ([H])	89.5
C-O	[CH2]C(CCC)N(C)C + CC([O])=O	88.8
C-C	methyl radical ([CH3]) + [CH2]CC(COC(C)=O)N(C)C	88.2
C-C	ethyl radical ([CH2]C) + [CH2]C(COC(C)=O)N(C)C	88.0
C-C	CCC[CH]N(C)C + [CH2]OC(C)=O	79.8
C-C	[CH2]CC + CC(=O)OC[CH]N(C)C	77.7
C-N	CCCC(COC(C)=O)[N]C + methyl radical ([CH3])	77.5
C-N	CCC[CH]COC(C)=O + C[N]C	76.9

O=CC=COCC(=O)O:

bond	radicals formed	bond dissociation enthalpy (kcal/mol)
C-H	O=C[C]=COCC(=O)O + hydrogen atom ([H])	113.7
O-H	[O]C(=O)COC=CC=O + hydrogen atom ([H])	111.7
C-H	O=CC=[C]OCC(=O)O + hydrogen atom ([H])	109.4
C-O	O=[C]COC=CC=O + hydroxyl radical ([OH])	108.9
C-O	[CH]=CC=O + [O]CC(=O)O	103.6
C-C	formyl radical ([CH]=O) + [CH]=COCC(=O)O	100.6
C-H	O=CC=CO[CH]C(=O)O + hydrogen atom ([H])	91.9
C-H	O=[C]C=COCC(=O)O + hydrogen atom ([H])	89.9
C-C	[CH2]OC=CC=O + O=[C]O	88.1
C-O	[O]C=CC=O + [CH2]C(=O)O	60.4

CC(C)COC(=O)CC#N:

bond	radicals formed	bond dissociation enthalpy (kcal/mol)
C-C	[CH2]C(=O)OCC(C)C + [C]#N	113.6
C-H	[CH2]C(C)COC(=O)CC#N + hydrogen atom ([H])	102.1
C-O	CC(C)C[O] + N#CC[C]=O	101.5
C-H	CC(C)[CH]OC(=O)CC#N + hydrogen atom ([H])	99.1
C-H	C[C](C)COC(=O)CC#N + hydrogen atom ([H])	97.1
C-O	[CH2]C(C)C + N#CCC([O])=O	93.2
C-H	CC(C)COC(=O)[CH]C#N + hydrogen atom ([H])	90.9
C-C	isopropyl radical (C[CH]C) + [CH2]OC(=O)CC#N	89.9
C-C	methyl radical ([CH3]) + C[CH]COC(=O)CC#N	89.3
C-C	CC(C)CO[C]=O + [CH2]C#N	83.0